# Calculated geometry (isolated molecules, Å, at the energy minimum)

39
C14H17N5O3
C 0.385 -1.588 0.091
H -3.655 0.295 -3.309
C -1.928 3.942 -3.683
H 2.146 -0.568 5.273
H 0.192 0.046 -2.156
H -0.077 -0.719 4.256
H 1.629 -5.133 0.659
C -1.968 -0.316 -2.024
O 1.620 -4.016 2.620
O 1.284 -4.263 0.418
H 1.349 2.384 -1.424
N -0.384 0.772 -0.328
H -2.289 4.810 -4.218
H 1.558 3.874 -2.242
H -1.751 -1.013 -2.833
H 3.289 -1.129 2.645
C -0.000 -0.329 0.410
C -3.067 0.669 -2.474
C 1.259 -3.549 1.564
O 0.091 -0.116 1.752
N 3.283 -1.195 3.655
H -3.767 0.909 -1.672
C 0.760 -2.194 1.346
C 0.550 -1.270 2.325
H 0.757 -2.277 4.146
C 0.756 -1.249 3.790
C -0.694 0.527 -1.736
H 2.066 0.470 3.863
H 3.278 -2.186 3.866
N -2.809 2.960 -3.492
C -2.299 1.904 -2.848
C -0.178 2.941 -2.626
H 0.399 -2.049 -0.880
H -1.081 1.334 0.145
N -0.656 4.003 -3.284
H -2.248 -0.905 -1.153
C -0.994 1.825 -2.418
N 1.116 2.972 -2.207
C 2.081 -0.572 4.185

Structure: NCCc1oc(N[C@H]2CCc3ncnc(N)c32)cc1C(=O)O

45
C14H24N6O
H 0.775 2.765 -1.553
C 2.558 2.437 1.907
H -2.775 -3.261 -3.369
H -1.664 -4.627 -3.519
C -0.008 -1.738 -1.047
C -3.001 -4.770 -1.837
H 1.954 3.225 2.356
H 2.100 1.640 -1.304
C -1.081 2.143 1.940
N -0.244 2.702 0.876
H -2.358 -5.505 -1.355
C -0.067 0.585 -0.351
H 1.525 0.461 3.449
H -0.841 1.243 3.873
H 0.352 -0.207 2.325
H -4.788 -4.838 -2.834
N -1.139 -3.197 -2.121
N -4.039 -5.469 -2.583
C 2.394 3.532 -0.330
N -0.034 -3.799 -1.685
H -0.849 2.993 0.116
C 3.346 3.027 0.746
C 0.704 1.739 0.329
H -1.979 -1.222 -1.985
C 1.649 1.289 1.461
N 0.668 -2.910 -1.028
H -4.448 -6.203 -2.023
H 3.985 3.837 1.100
H 4.006 2.263 0.321
H 1.782 4.337 0.078
H 0.254 2.581 3.560
H 2.950 3.937 -1.177
C -2.156 -3.964 -2.813
C 0.846 0.719 2.634
H -1.781 2.916 2.252
C -0.216 1.706 3.109
H 3.234 2.061 2.679
C -1.182 -1.896 -1.743
N 0.538 -0.632 -0.410
H 1.421 -0.785 0.044
C 1.492 2.405 -0.812
H -1.671 1.286 1.586
H 2.318 0.512 1.072
O -1.151 0.783 -0.877
H -3.379 -4.101 -1.057

Structure: NCCn1cc(NC(=O)[C@]23CCCC[C@H]2CCCN3)nn1

45
C14H24N6O
H 3.098 2.451 -1.612
C 1.845 0.181 0.536
H -6.042 -1.813 -2.613
H 1.682 1.022 3.922
N -4.671 -2.294 -1.128
C 1.562 -1.866 2.010
H -4.529 -2.442 -3.270
C -4.961 -1.823 -2.478
H 1.922 3.053 2.480
H 0.489 -1.916 1.812
C 1.736 2.479 1.570
H 2.114 -1.866 -0.094
C 2.587 3.011 0.421
H -5.132 -3.176 -0.956
C 1.809 -1.030 3.263
H -4.718 -0.018 -3.636
H 1.274 -1.459 4.112
O -0.583 0.294 0.815
H 1.909 -2.889 2.163
H 1.404 2.258 -1.205
H 3.356 -1.253 0.993
H 3.147 0.948 1.985
N -1.004 -0.464 -3.231
C -2.266 -0.151 -1.422
N -2.255 -0.514 -3.616
H 2.320 4.041 0.179
N 2.637 0.706 -0.584
H 2.875 -1.068 3.509
N -3.016 -0.324 -2.539
C -0.978 -0.245 -1.896
H -4.887 0.242 -1.884
H 0.673 2.582 1.337
H -2.676 0.019 -0.446
N 0.240 -0.141 -1.246
C 2.061 1.011 1.816
C 1.391 0.423 3.055
H 3.617 0.538 -0.388
H -3.678 -2.461 -1.020
C -4.461 -0.400 -2.652
C 2.277 -1.267 0.803
C 2.420 2.139 -0.818
H 0.310 0.491 2.952
H 1.085 -0.165 -1.799
C 0.377 0.145 0.075
H 3.639 3.012 0.723

Structure: NCCn1cc(NC(=O)[C@]23CCCC[C@@H]2CCCN3)nn1